Conformers (computed, isolated molecules, atoms numbered as in the SMILES, hydrogens last, ±0.004 eV)

C[Si](C)(C)OCCc1ccc(/C=N\c2ncon2)cc1C#N

| conformer | shape | energy above the lowest (eV) |
| --- | --- | --- |
| 1 | C1-Si2-O5-C6 -53°; Si2-O5-C6-C7 129°; O5-C6-C7-C8 -59°; C6-C7-C8-C9 93°; C10-C11-C12-N13 -32° | 0.000 |
| 2 | C1-Si2-O5-C6 -66°; Si2-O5-C6-C7 -129°; O5-C6-C7-C8 61°; C6-C7-C8-C9 -94°; C10-C11-C12-N13 -152° | 0.039 |
| 3 | C1-Si2-O5-C6 -58°; Si2-O5-C6-C7 130°; O5-C6-C7-C8 -61°; C6-C7-C8-C9 95°; C10-C11-C12-N13 31° | 0.048 |
| 4 | C1-Si2-O5-C6 -180°; Si2-O5-C6-C7 108°; O5-C6-C7-C8 175°; C6-C7-C8-C9 -96°; C10-C11-C12-N13 -149° | 0.108 |

O=CN[C@H]1CC[C@H](O)CC[C@@H]2CCN[C@H]21

| conformer | shape | energy above the lowest (eV) |
| --- | --- | --- |
| 1 | O1-C2-N3-C4 -2°; C2-N3-C4-C5 74°; C6-C7-O8-H24 48° | 0.000 |
| 2 | O1-C2-N3-C4 -11°; C2-N3-C4-C5 70°; C6-C7-O8-H24 -174°; hydrogen bond N3-H···N14 2.17 Å | 0.034 |
| 3 | O1-C2-N3-C4 -11°; C2-N3-C4-C5 71°; C6-C7-O8-H24 -62°; hydrogen bond N3-H···N14 2.16 Å | 0.052 |
| 4 | O1-C2-N3-C4 -11°; C2-N3-C4-C5 65°; C6-C7-O8-H24 -57° | 0.070 |
| 5 | O1-C2-N3-C4 7°; C2-N3-C4-C5 148°; C6-C7-O8-H24 171°; hydrogen bond N14-H···O1 2.11 Å | 0.111 |

O=CN[C@H]1CC[C@H](O)CC[C@@H]2CCN[C@@H]21

| conformer | shape | energy above the lowest (eV) |
| --- | --- | --- |
| 1 | O1-C2-N3-C4 -7°; C2-N3-C4-C5 77°; C6-C7-O8-H24 60°; hydrogen bond N3-H···N14 2.08 Å | 0.000 |
| 2 | O1-C2-N3-C4 -7°; C2-N3-C4-C5 77°; C6-C7-O8-H24 -174°; hydrogen bond N3-H···N14 2.08 Å | 0.004 |
| 3 | O1-C2-N3-C4 -8°; C2-N3-C4-C5 79°; C6-C7-O8-H24 -66° | 0.061 |
| 4 | O1-C2-N3-C4 -12°; C2-N3-C4-C5 70°; C6-C7-O8-H24 51° | 0.114 |
| 5 | O1-C2-N3-C4 -9°; C2-N3-C4-C5 68°; C6-C7-O8-H24 -46°; hydrogen bond N3-H···N14 2.14 Å | 0.123 |

O=CN[C@H]1CC[C@@H](O)CC[C@H]2CCN[C@@H]21

| conformer | shape | energy above the lowest (eV) |
| --- | --- | --- |
| 1 | O1-C2-N3-C4 -7°; C2-N3-C4-C5 75°; C6-C7-O8-H24 -52° | 0.000 |
| 2 | O1-C2-N3-C4 -8°; C2-N3-C4-C5 70°; C6-C7-O8-H24 -50° | 0.076 |
| 3 | O1-C2-N3-C4 -7°; C2-N3-C4-C5 70°; C6-C7-O8-H24 -55° | 0.125 |
| 4 | O1-C2-N3-C4 1°; C2-N3-C4-C5 142°; C6-C7-O8-H24 -174°; hydrogen bond N14-H···O1 2.18 Å | 0.149 |
| 5 | O1-C2-N3-C4 -6°; C2-N3-C4-C5 73°; C6-C7-O8-H24 -53° | 0.160 |

CONC(=O)NC(C)(C)C

| conformer | shape | energy above the lowest (eV) |
| --- | --- | --- |
| 1 | C1-O2-N3-C4 -124°; O2-N3-C4-O5 -161°; N3-C4-N6-C7 -179°; C4-N6-C7-C8 -62° | 0.000 |
| 2 | C1-O2-N3-C4 76°; O2-N3-C4-O5 -158°; N3-C4-N6-C7 169°; C4-N6-C7-C8 63° | 0.071 |
| 3 | C1-O2-N3-C4 -95°; O2-N3-C4-O5 21°; N3-C4-N6-C7 -166°; C4-N6-C7-C8 -66° | 0.185 |
| 4 | C1-O2-N3-C4 -93°; O2-N3-C4-O5 18°; N3-C4-N6-C7 -31°; C4-N6-C7-C8 -171° | 0.326 |

C#C[C@H]1CC[C@H](Br)[C@H](C)C1

| conformer | shape | energy above the lowest (eV) |
| --- | --- | --- |
| 1 | C2 on C3 axial; Br7 on C6 axial; C9 on C8 equatorial | 0.000 |
| 2 | differs in other angles | 0.285 |